Bonds broken and formed (calculated, gas phase, 298.15 K, bond dissociation enthalpies in kJ/mol, machine-learned potential, ±2 kJ/mol)

CCc1ccc(Cl)s1 + chlorine (ClCl) → CCc1cc(Cl)c(Cl)s1 + hydrogen chloride (Cl)
Broken: C-H in CCc1ccc(Cl)s1 489.1, Cl-Cl in chlorine (ClCl) 242.0
Formed: C-Cl in CCc1cc(Cl)c(Cl)s1 413.7, H-Cl in hydrogen chloride (Cl) 431.1
ΔH = 731.1 - 844.8 = -113.7 kJ/mol

COCCCCCCl + water (O) → OCCCCl + CCOC
Broken: C-C in COCCCCCCl 378.0, O-H in water (O) 496.4
Formed: C-O in OCCCCl 397.8, C-H in CCOC 428.9
ΔH = 874.4 - 826.7 = 47.7 kJ/mol